# Isomers (computed, isolated molecules, 298.15 K)

## C6H10BrNO (±0.4 kcal/mol)

isomer: enthalpy above the lowest of these (kcal/mol)
COCCC[C@@H](Br)C#N: 23.5
C=CCN(C)C(=O)CBr: 16.1
C/N=C(\CBr)CC(C)=O: 15.9
N#C[C@@H](Br)CCCCO: 14.5
CO[C@@H](Br)CCCC#N: 14.4
O=C(CBr)NCC1CC1: 13.7
C=CCC(=O)N(C)CBr: 12.6
O=C(CC1CC1)NCBr: 12.5
N#CC[C@@H](Br)CCCO: 10.1
CC(=O)NC/C=C/CBr: 5.1
C=C(C)CNC(=O)CBr: 4.7
C=C[C@@H](Br)CCC(N)=O: 0.0

## C14H19N (±0.2 kcal/mol)

c1ccc([C@@H]2CCC[C@@H](C3CC3)N2)cc1: 5.3
c1ccc([C@@H]2CCC[C@H](C3CC3)N2)cc1: 0.0

## C9H11BrN4O3 (±0.3 kcal/mol)

C#C[C@@H]1N[C@@]1(Br)N[C@H](NC(C)=O)C(=O)C(N)=O: 0.8
C#C[C@@H]1N[C@]1(Br)N[C@H](NC(C)=O)C(=O)C(N)=O: 0.3
C#C[C@@H]1N[C@@]1(Br)N[C@@H](NC(C)=O)C(=O)C(N)=O: 0.0
C#C[C@@H]1N[C@]1(Br)N[C@@H](NC(C)=O)C(=O)C(N)=O: 0.0

## C15H21NO3S (±0.3 kcal/mol)

CC(=O)[C@@H]1CCCC[C@H](S(=O)(=O)Nc2ccccc2)C1: 1.2
CC(=O)[C@@H]1CCCC[C@@H](S(=O)(=O)Nc2ccccc2)C1: 0.0

## C6H11BrS (±0.18 kcal/mol)

CS[C@@H]1CC[C@H](Br)C1: 0.9
CS[C@@H]1CC[C@@H](Br)C1: 0.0

## C10H17BrO3 (±0.2 kcal/mol)

COC(=O)CCC[C@@H]1CCCO[C@H]1Br: 1.0
COC(=O)CCC[C@@H]1CCCO[C@@H]1Br: 0.0

## C11H21NOSi (±0.6 kcal/mol)

C=C[C@@H](N/C=C\CC(C)=O)[Si](C)(C)C: 23.0
C=C[C@@H](CC(C)=O)N/C=C/[Si](C)(C)C: 21.2
C=C[C@H](C[C@H](C=C)C(N)=O)[Si](C)(C)C: 6.3
CCc1cc([Si](C)(C)C)cn1CCO: 0.0

## C7H8N2O2S (±0.2 kcal/mol)

NC(=O)/C(Cc1cccs1)=N\O: 3.3
NC(=O)/C(Cc1cccs1)=N/O: 0.0